**Deprotonation enthalpies (calculated, gas phase, 298.15 K, ±2 kJ/mol)**

CC(O)P(C)C:

ion formed: atom, deprotonation enthalpy (kJ/mol)
CC([O-])P(C)C: O, 1524

CC(O)S:

CC(O)[S-]: S, 1448

CC(O)[SiH3]:

CC([O-])[SiH3]: O, 1537

CC(O)c1ccc(F)cc1:

CC([O-])c1ccc(F)cc1: O, 1530

CC(O)c1ccc(N)cc1:

CC(O)c1ccc([NH-])cc1: N, 1517
CC([O-])c1ccc(N)cc1: O, 1553

CC(O)c1ccc([N+](=O)[O-])cc1:

CC([O-])c1ccc([N+](=O)[O-])cc1: O, 1497

CC(O)c1ccccc1:

CC([O-])c1ccccc1: O, 1543